# Deprotonation enthalpies (calculated, gas phase, 298.15 K, ±1.9 kJ/mol)

## Cc1nn[nH]c1CN

{"ion_formed": "Cc1nn[n-]c1CN", "atom": "N", "deprotonation_enthalpy_kj_per_mol": 1430}
{"ion_formed": "Cc1nn[nH]c1C[NH-]", "atom": "N", "deprotonation_enthalpy_kj_per_mol": 1572}

## C1Cc2nn[nH]c2C1

{"ion_formed": "C1Cc2nn[n-]c2C1", "atom": "N", "deprotonation_enthalpy_kj_per_mol": 1436}

## CC(CS)S(C)(=O)=O

{"ion_formed": "CC(C[S-])S(C)(=O)=O", "atom": "S", "deprotonation_enthalpy_kj_per_mol": 1419}
{"ion_formed": "C[C-](CS)S(C)(=O)=O", "atom": "C", "deprotonation_enthalpy_kj_per_mol": 1505}
{"ion_formed": "[CH2-]S(=O)(=O)C(C)CS", "atom": "C", "deprotonation_enthalpy_kj_per_mol": 1511}

## mercaptooxirane, SC1CO1

{"ion_formed": "[S-]C1CO1", "atom": "S", "deprotonation_enthalpy_kj_per_mol": 1439}

## NCNS(=O)(=O)CCl

{"ion_formed": "NC[N-]S(=O)(=O)CCl", "atom": "N", "deprotonation_enthalpy_kj_per_mol": 1410}
{"ion_formed": "NCNS(=O)(=O)[CH-]Cl", "atom": "C", "deprotonation_enthalpy_kj_per_mol": 1488}

## C=CC(C#N)SC#N

{"ion_formed": "C=C[C-](C#N)SC#N", "atom": "C", "deprotonation_enthalpy_kj_per_mol": 1374}

## COC(C)(C)C[N+](=O)[O-]

{"ion_formed": "COC(C)(C)[CH-][N+](=O)[O-]", "atom": "C", "deprotonation_enthalpy_kj_per_mol": 1471}

## C=CC(C)CCO

{"ion_formed": "C=CC(C)CC[O-]", "atom": "O", "deprotonation_enthalpy_kj_per_mol": 1563}

## COCC(O)=CC(C)=O

{"ion_formed": "COCC([O-])=CC(C)=O", "atom": "O", "deprotonation_enthalpy_kj_per_mol": 1430}

## NC(=O)COCC1CC1

{"ion_formed": "[NH-]C(=O)COCC1CC1", "atom": "N", "deprotonation_enthalpy_kj_per_mol": 1503}
{"ion_formed": "NC(=O)[CH-]OCC1CC1", "atom": "C", "deprotonation_enthalpy_kj_per_mol": 1578}

## CC(=O)CCC(O)=S

{"ion_formed": "CC(=O)CCC([O-])=S", "atom": "O", "deprotonation_enthalpy_kj_per_mol": 1376}